## Conformers (computed, gas phase, atoms numbered as in the SMILES, hydrogens last, machine-learned potential, ±0.1 kcal/mol)

### N[C@@H]1CCC=C[C@@H]1C(F)F

conformer: shape | energy above the lowest (kcal/mol)
- 1: H11-N1-C2-C3 55°; C6-C7-C8-F9 174° | 0.00
- 2: H11-N1-C2-C3 -74°; C6-C7-C8-F9 53° | 1.23
- 3: H11-N1-C2-C3 -66°; C6-C7-C8-F9 36° | 1.75
- 4: H11-N1-C2-C3 178°; C6-C7-C8-F9 159° | 2.66
- 5: H11-N1-C2-C3 72°; C6-C7-C8-F9 -55° | 4.15

### C#CC/C=C(/C)CN

- 1: C2-C3-C4-C5 109°; C4-C5-C7-N8 -102°; C5-C7-N8-H18 -178° | 0.00
- 2: C2-C3-C4-C5 -111°; C4-C5-C7-N8 -110°; C5-C7-N8-H18 67° | 0.14
- 3: C2-C3-C4-C5 114°; C4-C5-C7-N8 72°; C5-C7-N8-H18 53° | 0.94
- 4: C2-C3-C4-C5 -147°; C4-C5-C7-N8 72°; C5-C7-N8-H18 52° | 1.38
- 5: C2-C3-C4-C5 99°; C4-C5-C7-N8 -17°; C5-C7-N8-H18 -176° | 1.55

### C#CC/C=C(\C)CN

- 1: C2-C3-C4-C5 123°; C4-C5-C7-N8 116°; C5-C7-N8-H18 175° | 0.00
- 2: C2-C3-C4-C5 123°; C4-C5-C7-N8 -118°; C5-C7-N8-H18 69° | 0.11
- 3: C2-C3-C4-C5 121°; C4-C5-C7-N8 0°; C5-C7-N8-H18 59° | 0.16
- 4: C2-C3-C4-C5 -114°; C4-C5-C7-N8 118°; C5-C7-N8-H18 -52° | 0.52
- 5: C2-C3-C4-C5 118°; C4-C5-C7-N8 7°; C5-C7-N8-H18 -175° | 0.57

### CS(=O)(=O)C(=O)C(=O)F

- 1: C1-S2-C5-O6 -1°; S2-C5-C7-O8 -175° | 0.00
- 2: C1-S2-C5-O6 117°; S2-C5-C7-O8 39° | 1.24

### CC(=O)C[C@@](N)(O)CNC(C)=O

- 1: C1-C2-C4-C5 -102°; C2-C4-C5-N6 65°; C4-C5-N6-H18 -179°; C4-C5-O7-H20 106°; C4-C5-C8-N9 -47°; hydrogen bond O7-H···O12 1.85 Å; hydrogen bond N9-H···O3 2.28 Å | 0.00
- 2: C1-C2-C4-C5 167°; C2-C4-C5-N6 -65°; C4-C5-N6-H18 180°; C4-C5-O7-H20 -57°; C4-C5-C8-N9 -65°; hydrogen bond O7-H···O3 2.06 Å | 0.85
- 3: C1-C2-C4-C5 162°; C2-C4-C5-N6 61°; C4-C5-N6-H18 52°; C4-C5-O7-H20 -159°; C4-C5-C8-N9 -63°; hydrogen bond N6-H···O3 2.21 Å | 2.57
- 4: C1-C2-C4-C5 -106°; C2-C4-C5-N6 -60°; C4-C5-N6-H18 24°; C4-C5-O7-H20 -139°; C4-C5-C8-N9 -178°; hydrogen bond N6-H···O3 2.17 Å; hydrogen bond N6-H···O12 2.20 Å | 3.09
- 5: C1-C2-C4-C5 91°; C2-C4-C5-N6 180°; C4-C5-N6-H18 172°; C4-C5-O7-H20 144°; C4-C5-C8-N9 -72°; hydrogen bond O7-H···O12 1.88 Å; hydrogen bond N9-H···O3 2.23 Å | 3.76

### O=C(O)[C@@H](Cl)NC(F)(F)F

- 1: O1-C2-O3-H11 -1°; O1-C2-C4-Cl5 97°; C2-C4-N6-C7 167°; C4-N6-C7-F8 -171° | 0.00
- 2: O1-C2-O3-H11 2°; O1-C2-C4-Cl5 -110°; C2-C4-N6-C7 125°; C4-N6-C7-F8 -178° | 0.21
- 3: O1-C2-O3-H11 -1°; O1-C2-C4-Cl5 96°; C2-C4-N6-C7 83°; C4-N6-C7-F8 -55° | 2.05
- 4: O1-C2-O3-H11 170°; O1-C2-C4-Cl5 -142°; C2-C4-N6-C7 140°; C4-N6-C7-F8 60°; hydrogen bond N6-H···O1 2.12 Å | 2.24
- 5: O1-C2-O3-H11 -1°; O1-C2-C4-Cl5 100°; C2-C4-N6-C7 83°; C4-N6-C7-F8 61° | 4.68